Calculated conformers (isolated molecules, atoms numbered as in the SMILES, hydrogens last, machine-learned potential, ±0.4 kJ/mol)

NS(=O)(=O)[C@@H](F)c1ccccc1CO

conformer	shape	energy above the lowest (kJ/mol)
1	H15-N1-S2-O3 2°; N1-S2-C5-F6 65°; S2-C5-C7-C8 -76°; C11-C12-C13-O14 136°; C12-C13-O14-H24 -37°; hydrogen bond O14-H···O3 2.06 Å	0.00
2	H15-N1-S2-O3 -4°; N1-S2-C5-F6 -53°; S2-C5-C7-C8 -83°; C11-C12-C13-O14 139°; C12-C13-O14-H24 -43°; hydrogen bond O14-H···O3 2.05 Å	1.63
3	H15-N1-S2-O3 -175°; N1-S2-C5-F6 -4°; S2-C5-C7-C8 95°; C11-C12-C13-O14 -123°; C12-C13-O14-H24 37°; hydrogen bond N1-H···O14 2.05 Å; hydrogen bond O14-H···O3 2.22 Å	3.79
4	H15-N1-S2-O3 -130°; N1-S2-C5-F6 -61°; S2-C5-C7-C8 -89°; C11-C12-C13-O14 -117°; C12-C13-O14-H24 58°	3.82
5	H15-N1-S2-O3 -173°; N1-S2-C5-F6 -165°; S2-C5-C7-C8 -72°; C11-C12-C13-O14 116°; C12-C13-O14-H24 177°; hydrogen bond N1-H···O14 2.10 Å	5.94

NS(=O)(=O)[C@@](O)(CCC[C@H]1CCOCO1)Cn1cccc1

conformer	shape	energy above the lowest (kJ/mol)
1	H22-N1-S2-O3 -173°; N1-S2-C5-O6 -168°; S2-C5-O6-H24 49°; S2-C5-C7-C8 -172°; C5-C7-C8-C9 175°; C9 on C10 equatorial; hydrogen bond O6-H···O4 2.29 Å	0.00
2	H22-N1-S2-O3 -21°; N1-S2-C5-O6 44°; S2-C5-O6-H24 -49°; S2-C5-C7-C8 -85°; C5-C7-C8-C9 171°; C9 on C10 equatorial	6.56
3	H22-N1-S2-O3 0°; N1-S2-C5-O6 -51°; S2-C5-O6-H24 76°; S2-C5-C7-C8 -158°; C5-C7-C8-C9 -172°; C9 on C10 equatorial	7.21
4	H22-N1-S2-O3 0°; N1-S2-C5-O6 71°; S2-C5-O6-H24 52°; S2-C5-C7-C8 -175°; C5-C7-C8-C9 173°; C9 on C10 equatorial; hydrogen bond O6-H···O3 2.26 Å	15.39
5	H22-N1-S2-O3 1°; N1-S2-C5-O6 174°; S2-C5-O6-H24 -53°; S2-C5-C7-C8 -161°; C5-C7-C8-C9 169°; C9 on C10 equatorial	16.38

NS(=O)(=O)C(O)(O)c1nc(S)nc(CCS)n1

conformer	shape	energy above the lowest (kJ/mol)
1	H18-N1-S2-O3 -175°; N1-S2-C5-O6 -65°; S2-C5-O6-H20 -78°; S2-C5-O7-H21 93°; S2-C5-C8-N9 85°; hydrogen bond O7-H···N17 2.07 Å	0.00
2	H18-N1-S2-O3 47°; N1-S2-C5-O6 68°; S2-C5-O6-H20 69°; S2-C5-O7-H21 -103°; S2-C5-C8-N9 103°; hydrogen bond O7-H···N9 2.04 Å	2.42
3	H18-N1-S2-O3 48°; N1-S2-C5-O6 64°; S2-C5-O6-H20 77°; S2-C5-O7-H21 -96°; S2-C5-C8-N9 96°; hydrogen bond O6-H···N17 2.25 Å; hydrogen bond O7-H···N9 2.09 Å	3.68
4	H18-N1-S2-O3 48°; N1-S2-C5-O6 -54°; S2-C5-O6-H20 -94°; S2-C5-O7-H21 78°; S2-C5-C8-N9 -85°; hydrogen bond O6-H···N17 2.08 Å; hydrogen bond O7-H···N9 2.25 Å	3.75
5	H18-N1-S2-O3 52°; N1-S2-C5-O6 -69°; S2-C5-O6-H20 -66°; S2-C5-O7-H21 102°; S2-C5-C8-N9 78°; hydrogen bond O7-H···N17 2.02 Å	9.18